Enthalpies of isomers (computed, gas phase, 298.15 K):

**C15H18O3 (±0.012 eV)**

| isomer | enthalpy above the lowest of these (eV) |
| --- | --- |
| C=C[C@H](CC(C)=O)OC/C=C\Oc1ccccc1 | 0.000 |
| C=C[C@H](CC(C)=O)OC/C=C/Oc1ccccc1 | 0.005 |

**C8H12O3 (±0.02 eV)**

| isomer | enthalpy above the lowest of these (eV) |
| --- | --- |
| O=C[C@@H]1CC[C@@H](C(=O)O)CC1 | 0.000 |
| CC(=O)OC(=O)CC1CCC1 | 0.876 |
| CC(=O)[C@H]1CCC[C@@H](C=O)O1 | 1.161 |
| O=C(O)/C=C(\CCO)C1CC1 | 1.482 |
| O=C(O)/C=C/OCC1CCC1 | 1.636 |
| C=CC[C@H](C=C)OC(=O)CO | 1.765 |
| C=C[C@H](C)O/C=C/C(=O)OC | 1.816 |
| C=C(C)CO/C=C\OC(C)=O | 1.994 |

**C12H18ClN3 (±0.011 eV)**

| isomer | enthalpy above the lowest of these (eV) |
| --- | --- |
| C[C@H](c1cc(N)cnn1)[C@@H]1CCC[C@H](Cl)C1 | 0.000 |
| C[C@H](c1cc(N)cnn1)[C@@H]1CCC[C@@H](Cl)C1 | 0.013 |
| C[C@H](c1cc(N)cnn1)[C@H]1CCC[C@H](Cl)C1 | 0.031 |
| C[C@H](c1cc(N)cnn1)[C@H]1CCC[C@@H](Cl)C1 | 0.034 |

**C12H24Si (±0.01 eV)**

| isomer | enthalpy above the lowest of these (eV) |
| --- | --- |
| CC(C)[C@H]1C=CCC[C@@H]1[Si](C)(C)C | 0.000 |
| CC(C)[C@H]1C=CCC[C@H]1[Si](C)(C)C | 0.074 |

**C5H9NO3 (±0.008 eV)**

| isomer | enthalpy above the lowest of these (eV) |
| --- | --- |
| CO[C@H]1C(=O)N[C@H]1CO | 0.000 |
| CO[C@H]1C(=O)N[C@@H]1CO | 0.046 |

**C15H18N4O3 (±0.04 eV)**

| isomer | enthalpy above the lowest of these (eV) |
| --- | --- |
| N#C[C@H]1CCC[C@@H](NC(=O)c2ccnnc2)CC[C@H]1C(=O)O | 0.000 |
| CN(C(=O)N[C@H]1CCNC1)c1[nH]ccc1C(=O)c1ccoc1 | 0.141 |
| C[N@]1[C@H]2CCC[C@@H](C(=O)[C@@H]3CNc4cncnc43)[C@]21C(=O)O | 0.192 |
| O=C(Nc1ccnc(OCc2ccoc2)c1)C1NCCCN1 | 0.309 |
| COc1c(NC(=O)c2ccccc2)ccc([C@H](N)NO)c1N | 0.652 |
| O=C(O[C@H]1CC[C@H]2C[C@@H](NO)N[C@H]21)c1[nH]cc2ncccc12 | 0.654 |
| CC(=O)[C@](CO)(/N=N/c1ccccc1)c1nccn1CCO | 1.166 |
| c1ccc2c(c1)O[C@H](CNc1cnno1)N[C@@H]1COCC[C@H]21 | 1.741 |

**C6H8BF3O3 (±0.01 eV)**

| isomer | enthalpy above the lowest of these (eV) |
| --- | --- |
| C=CO[C@H](/C=C/B(O)O)C(F)(F)F | 0.000 |
| C=CO[C@H](/C=C\B(O)O)C(F)(F)F | 0.027 |

**C7H16N4O5S2 (±0.012 eV)**

| isomer | enthalpy above the lowest of these (eV) |
| --- | --- |
| NS(=O)(=O)[C@H]1C[C@@]2(S(N)(=O)=O)OCCCN[C@H]2N1 | 0.000 |
| NS(=O)(=O)[C@H]1C[C@]2(S(N)(=O)=O)OCCCN[C@@H]2N1 | 0.003 |
| NS(=O)(=O)[C@H]1C[C@]2(S(N)(=O)=O)OCCCN[C@H]2N1 | 0.167 |
| NS(=O)(=O)[C@H]1C[C@@]2(S(N)(=O)=O)OCCCN[C@@H]2N1 | 0.245 |